Calculated positions (Å), relaxed positions (Å), forces (kJ/mol/Å, ±0.9) and work on the way back, half of force times distance (kJ/mol), distorted molecules. Atoms in the order of the SMILES, hydrogens last

## C=CCC[C@@H](O)B(O)O

atom x y z x0 y0 z0 Fx Fy Fz work
C1 -1.458 2.587 -0.478 -1.453 2.578 -0.486 131.7 -121.0 -257.2 1.9
C2 -0.486 1.879 -1.207 -0.566 1.815 -1.126 -339.8 84.3 266.0 21.7
C3 0.744 1.377 -0.592 0.771 1.420 -0.578 252.6 346.2 56.2 11.2
C4 0.944 -0.064 -0.384 0.960 -0.092 -0.423 -38.6 -333.8 -179.2 7.9
C5 0.028 -0.751 0.660 0.045 -0.732 0.617 83.2 -88.1 -145.6 3.0
O6 -1.301 -0.797 0.184 -1.325 -0.789 0.188 -192.1 261.6 -36.7 3.3
B7 0.476 -2.297 0.998 0.450 -2.228 0.949 -278.0 163.0 -140.7 12.7
O8 1.737 -2.511 1.303 1.724 -2.497 1.348 75.3 292.3 -27.1 0.9
O9 -0.480 -3.273 0.856 -0.459 -3.227 0.829 -27.8 59.5 -19.0 1.3
H10 -2.436 2.816 -0.948 -2.401 2.838 -0.933 82.7 -0.4 43.7 1.8
H11 -1.215 2.984 0.487 -1.243 2.971 0.502 -7.4 3.2 39.6 0.4
H12 -0.769 1.488 -2.151 -0.812 1.440 -2.115 -10.7 -16.5 -87.2 -0.9
H13 1.564 1.825 -1.288 1.546 1.798 -1.249 -77.6 -94.8 118.2 4.3
H14 0.887 1.931 0.422 0.922 1.904 0.390 -17.4 -80.1 -147.9 3.1
H15 0.843 -0.649 -1.404 0.804 -0.590 -1.383 -24.1 103.3 164.2 5.2
H16 1.951 -0.351 -0.133 1.993 -0.286 -0.126 63.8 52.7 36.4 3.2
H17 0.089 -0.175 1.543 0.113 -0.140 1.541 2.4 74.5 125.6 1.2
H18 -1.658 0.180 0.052 -1.624 0.104 0.000 117.8 -290.6 36.9 12.1
H19 1.881 -3.363 1.541 1.851 -3.431 1.524 93.3 -381.9 99.3 10.7
H20 -1.315 -2.869 0.504 -1.296 -2.854 0.534 110.6 -33.7 54.6 1.6

Sum of the work: 106.6 kJ/mol. Energy above the relaxed shape: 109.3 kJ/mol

## C[Si](C)(C)[C@@H](O)Cc1ccc(Cl)cc1

atom x y z x0 y0 z0 Fx Fy Fz work
C1 -1.769 -1.823 -2.682 -1.754 -1.824 -2.671 80.3 -60.8 34.4 0.8
Si2 -0.562 -0.488 -2.249 -0.521 -0.495 -2.243 104.2 42.1 9.6 2.0
C3 1.164 -0.912 -2.921 1.167 -0.925 -2.911 7.2 -50.8 16.9 0.4
C4 -1.093 1.205 -2.911 -1.085 1.161 -2.902 60.0 -44.2 -51.9 1.0
C5 -0.406 -0.358 -0.358 -0.417 -0.378 -0.354 36.0 -74.2 -29.0 0.5
O6 -0.032 -1.679 0.121 -0.054 -1.687 0.105 -30.0 46.5 68.3 -0.4
C7 0.603 0.680 0.133 0.576 0.677 0.148 -127.2 56.4 -13.8 1.5
C8 0.622 0.718 1.608 0.619 0.726 1.650 -13.8 48.9 296.0 6.4
C9 1.529 -0.059 2.389 1.542 -0.035 2.367 -11.0 43.0 -185.9 2.5
C10 1.544 -0.054 3.766 1.545 -0.044 3.759 -124.7 94.2 8.8 0.4
C11 0.588 0.730 4.433 0.612 0.723 4.439 77.2 -39.4 20.8 1.1
Cl12 0.596 0.735 6.183 0.605 0.724 6.172 -6.8 2.6 -36.8 0.2
C13 -0.321 1.525 3.748 -0.317 1.495 3.753 172.7 -155.3 -81.1 2.5
C14 -0.296 1.527 2.371 -0.308 1.487 2.365 20.8 -81.1 -190.7 2.1
H15 -1.441 -2.782 -2.224 -1.447 -2.776 -2.238 -17.5 55.9 -37.5 0.5
H16 -2.738 -1.596 -2.299 -2.744 -1.583 -2.279 -76.0 14.3 23.4 0.6
H17 -1.831 -1.927 -3.756 -1.843 -1.951 -3.751 -6.0 -16.6 -28.0 0.2
H18 1.541 -1.861 -2.443 1.540 -1.832 -2.435 -37.8 86.0 -46.2 1.1
H19 1.919 -0.122 -2.734 1.887 -0.127 -2.730 -46.3 -36.4 -13.2 0.8
H20 1.088 -1.081 -4.012 1.128 -1.099 -3.987 18.9 6.6 43.7 0.9
H21 -1.230 1.102 -4.007 -1.220 1.116 -3.985 19.6 21.7 46.7 0.8
H22 -2.046 1.513 -2.518 -2.039 1.460 -2.465 -40.3 19.7 28.1 0.1
H23 -0.337 1.986 -2.701 -0.359 1.949 -2.695 -39.6 -38.9 -19.0 1.1
H24 -1.394 -0.083 -0.001 -1.412 -0.117 0.036 -32.0 2.6 39.5 1.0
H25 -0.032 -1.656 1.105 -0.027 -1.670 1.066 -0.9 3.6 -97.7 1.9
H26 0.279 1.668 -0.236 0.282 1.653 -0.244 25.2 -27.6 -1.9 0.3
H27 1.568 0.448 -0.243 1.569 0.446 -0.243 85.9 -15.1 -42.1 0.1
H28 2.277 -0.629 1.829 2.275 -0.624 1.832 -21.9 5.3 33.4 0.1
H29 2.266 -0.611 4.297 2.262 -0.634 4.310 50.5 -47.5 54.3 0.8
H30 -0.994 2.065 4.289 -1.031 2.091 4.301 -168.3 142.3 117.1 5.7
H31 -1.059 2.083 1.808 -1.031 2.088 1.827 41.2 -3.8 33.6 0.9

Sum of the work: 37.5 kJ/mol. Energy above the relaxed shape: 37.1 kJ/mol